## Conformers (computed, isolated molecules, atoms numbered as in the SMILES, hydrogens last, ±0.4 kJ/mol)

### FC(F)(F)C(=S)Cc1cccs1

{"conformer": "1", "shape": "F1-C2-C5-S6 113°; C2-C5-C7-C8 -98°; C5-C7-C8-C9 103°", "delta_e_kj_per_mol": 0.00}
{"conformer": "2", "shape": "F1-C2-C5-S6 -28°; C2-C5-C7-C8 64°; C5-C7-C8-C9 -107°", "delta_e_kj_per_mol": 0.07}
{"conformer": "3", "shape": "F1-C2-C5-S6 147°; C2-C5-C7-C8 -67°; C5-C7-C8-C9 -66°", "delta_e_kj_per_mol": 2.21}
{"conformer": "4", "shape": "F1-C2-C5-S6 128°; C2-C5-C7-C8 90°; C5-C7-C8-C9 62°", "delta_e_kj_per_mol": 2.25}
{"conformer": "5", "shape": "F1-C2-C5-S6 107°; C2-C5-C7-C8 75°; C5-C7-C8-C9 61°", "delta_e_kj_per_mol": 2.76}

### C=C(C)CC(=O)C(=O)Cc1ccco1

{"conformer": "1", "shape": "C1-C2-C4-C5 95°; C2-C4-C5-O6 99°; C4-C5-C7-O8 -39°; C5-C7-C9-C10 -67°; C7-C9-C10-C11 96°", "delta_e_kj_per_mol": 0.00}
{"conformer": "2", "shape": "C1-C2-C4-C5 -94°; C2-C4-C5-O6 -101°; C4-C5-C7-O8 41°; C5-C7-C9-C10 76°; C7-C9-C10-C11 98°", "delta_e_kj_per_mol": 3.16}
{"conformer": "3", "shape": "C1-C2-C4-C5 -51°; C2-C4-C5-O6 118°; C4-C5-C7-O8 -27°; C5-C7-C9-C10 -69°; C7-C9-C10-C11 102°", "delta_e_kj_per_mol": 3.55}
{"conformer": "4", "shape": "C1-C2-C4-C5 105°; C2-C4-C5-O6 -101°; C4-C5-C7-O8 35°; C5-C7-C9-C10 79°; C7-C9-C10-C11 105°", "delta_e_kj_per_mol": 9.08}
{"conformer": "5", "shape": "C1-C2-C4-C5 -112°; C2-C4-C5-O6 6°; C4-C5-C7-O8 2°; C5-C7-C9-C10 -173°; C7-C9-C10-C11 -106°", "delta_e_kj_per_mol": 9.57}

### CN[C@@H]1C[C@H](O)SCN1

{"conformer": "1", "shape": "C1-N2-C3-C4 -68°; C4-C5-O6-H18 179°; N2 on C3 equatorial; O6 on C5 equatorial", "delta_e_kj_per_mol": 0.00}
{"conformer": "2", "shape": "C1-N2-C3-C4 -176°; C4-C5-O6-H18 178°; N2 on C3 equatorial; O6 on C5 equatorial", "delta_e_kj_per_mol": 0.34}
{"conformer": "3", "shape": "C1-N2-C3-C4 -176°; C4-C5-O6-H18 55°; N2 on C3 equatorial; O6 on C5 equatorial", "delta_e_kj_per_mol": 10.14}
{"conformer": "4", "shape": "C1-N2-C3-C4 -177°; C4-C5-O6-H18 -174°", "delta_e_kj_per_mol": 10.68}
{"conformer": "5", "shape": "C1-N2-C3-C4 -68°; C4-C5-O6-H18 -60°; N2 on C3 equatorial; O6 on C5 equatorial", "delta_e_kj_per_mol": 11.07}

### O=C(Nc1ccnc2nn[nH]c12)[C@@H]1NCC[C@@H]2NCC[C@@]21F

{"conformer": "1", "shape": "O1-C2-N3-C4 0°; C2-N3-C4-C5 -175°; O1-C2-C13-N14 -19°; C2 on C13 equatorial; N18 on C17 equatorial; C20 on C21 axial; F22 on C21 equatorial; hydrogen bond N11-H···O1 1.95 Å", "delta_e_kj_per_mol": 0.00}
{"conformer": "2", "shape": "O1-C2-N3-C4 -1°; C2-N3-C4-C5 -177°; O1-C2-C13-N14 148°; C2 on C13 equatorial; N18 on C17 equatorial; C20 on C21 axial; F22 on C21 equatorial; hydrogen bond N3-H···N14 2.12 Å; hydrogen bond N11-H···O1 1.95 Å", "delta_e_kj_per_mol": 0.31}
{"conformer": "3", "shape": "O1-C2-N3-C4 1°; C2-N3-C4-C5 178°; O1-C2-C13-N14 160°; hydrogen bond N3-H···N14 2.05 Å; hydrogen bond N11-H···O1 1.94 Å", "delta_e_kj_per_mol": 1.31}
{"conformer": "4", "shape": "O1-C2-N3-C4 -1°; C2-N3-C4-C5 178°; O1-C2-C13-N14 -153°; C2 on C13 equatorial; N18 on C17 equatorial; C20 on C21 axial; F22 on C21 equatorial; hydrogen bond N3-H···N14 2.13 Å; hydrogen bond N11-H···O1 1.95 Å", "delta_e_kj_per_mol": 8.73}
{"conformer": "5", "shape": "O1-C2-N3-C4 1°; C2-N3-C4-C5 -180°; O1-C2-C13-N14 150°; C2 on C13 equatorial; N18 on C17 equatorial; C20 on C21 axial; F22 on C21 equatorial; hydrogen bond N3-H···N14 2.10 Å; hydrogen bond N11-H···O1 1.95 Å", "delta_e_kj_per_mol": 12.74}